Conformers, computed (isolated molecules, atoms numbered as in the SMILES, hydrogens last, from a machine-learned potential, ±0.004 eV)

FC(F)[C@@H]1C[C@@H]1/C=C\Cl:

{"conformer": "1", "shape": "F1-C2-C4-C5 -95°; C5-C6-C7-C8 155°", "energy_above_the_lowest_ev": 0.000}
{"conformer": "2", "shape": "F1-C2-C4-C5 153°; C5-C6-C7-C8 55°", "energy_above_the_lowest_ev": 0.043}
{"conformer": "3", "shape": "F1-C2-C4-C5 27°; C5-C6-C7-C8 75°", "energy_above_the_lowest_ev": 0.084}

FC(F)[C@@H]1C[C@H]1/C=C\Cl:

{"conformer": "1", "shape": "F1-C2-C4-C5 -85°; C5-C6-C7-C8 142°", "energy_above_the_lowest_ev": 0.000}
{"conformer": "2", "shape": "F1-C2-C4-C5 36°; C5-C6-C7-C8 -70°", "energy_above_the_lowest_ev": 0.028}
{"conformer": "3", "shape": "F1-C2-C4-C5 36°; C5-C6-C7-C8 145°", "energy_above_the_lowest_ev": 0.037}

FC(F)/C=C/[C@@H]1C[C@@H]1CCl:

{"conformer": "1", "shape": "F1-C2-C4-C5 124°; C4-C5-C6-C7 -15°; C7-C8-C9-Cl10 79°", "energy_above_the_lowest_ev": 0.000}
{"conformer": "2", "shape": "F1-C2-C4-C5 -125°; C4-C5-C6-C7 -20°; C7-C8-C9-Cl10 -153°", "energy_above_the_lowest_ev": 0.002}
{"conformer": "3", "shape": "F1-C2-C4-C5 7°; C4-C5-C6-C7 -151°; C7-C8-C9-Cl10 85°", "energy_above_the_lowest_ev": 0.004}
{"conformer": "4", "shape": "F1-C2-C4-C5 -124°; C4-C5-C6-C7 -20°; C7-C8-C9-Cl10 78°", "energy_above_the_lowest_ev": 0.024}
{"conformer": "5", "shape": "F1-C2-C4-C5 6°; C4-C5-C6-C7 -19°; C7-C8-C9-Cl10 78°", "energy_above_the_lowest_ev": 0.036}

FC(F)/C=C\[C@@H]1C[C@@H]1CCl:

{"conformer": "1", "shape": "F1-C2-C4-C5 104°; C4-C5-C6-C7 -44°; C7-C8-C9-Cl10 -153°", "energy_above_the_lowest_ev": 0.000}
{"conformer": "2", "shape": "F1-C2-C4-C5 -144°; C4-C5-C6-C7 -162°; C7-C8-C9-Cl10 -150°", "energy_above_the_lowest_ev": 0.016}
{"conformer": "3", "shape": "F1-C2-C4-C5 -138°; C4-C5-C6-C7 -42°; C7-C8-C9-Cl10 82°", "energy_above_the_lowest_ev": 0.048}
{"conformer": "4", "shape": "F1-C2-C4-C5 -111°; C4-C5-C6-C7 159°; C7-C8-C9-Cl10 -14°", "energy_above_the_lowest_ev": 0.103}

FC(F)/C=C\[C@@H]1C[C@H]1CCl:

{"conformer": "1", "shape": "F1-C2-C4-C5 112°; C4-C5-C6-C7 -147°; C7-C8-C9-Cl10 150°", "energy_above_the_lowest_ev": 0.000}
{"conformer": "2", "shape": "F1-C2-C4-C5 107°; C4-C5-C6-C7 -45°; C7-C8-C9-Cl10 151°", "energy_above_the_lowest_ev": 0.050}
{"conformer": "3", "shape": "F1-C2-C4-C5 -136°; C4-C5-C6-C7 -45°; C7-C8-C9-Cl10 -82°", "energy_above_the_lowest_ev": 0.071}
{"conformer": "4", "shape": "F1-C2-C4-C5 138°; C4-C5-C6-C7 119°; C7-C8-C9-Cl10 38°", "energy_above_the_lowest_ev": 0.085}
{"conformer": "5", "shape": "F1-C2-C4-C5 125°; C4-C5-C6-C7 141°; C7-C8-C9-Cl10 -81°", "energy_above_the_lowest_ev": 0.093}

F[C@@H]1C[C@@H]1/C=C\CCl:

{"conformer": "1", "shape": "C3-C4-C5-C6 136°; C5-C6-C7-Cl8 106°", "energy_above_the_lowest_ev": 0.000}
{"conformer": "2", "shape": "C3-C4-C5-C6 79°; C5-C6-C7-Cl8 -116°", "energy_above_the_lowest_ev": 0.055}
{"conformer": "3", "shape": "C3-C4-C5-C6 -146°; C5-C6-C7-Cl8 125°", "energy_above_the_lowest_ev": 0.096}
{"conformer": "4", "shape": "C3-C4-C5-C6 -21°; C5-C6-C7-Cl8 93°", "energy_above_the_lowest_ev": 0.139}
{"conformer": "5", "shape": "C3-C4-C5-C6 -26°; C5-C6-C7-Cl8 -132°", "energy_above_the_lowest_ev": 0.199}